**Calculated isomers (gas phase, 298.15 K)**

C12H17N3O7S (±0.3 kcal/mol):

| isomer | ΔH relative to the lowest isomer listed (kcal/mol) |
| --- | --- |
| CCOCc1cnc([N+](=O)[O-])c(C[C@H](O)S(C)(=O)=O)c1/C=N\O | 0.4 |
| CCOCc1cnc([N+](=O)[O-])c(C[C@H](O)S(C)(=O)=O)c1/C=N/O | 0.0 |

C8H13N (±0.4 kcal/mol):

| isomer | ΔH relative to the lowest isomer listed (kcal/mol) |
| --- | --- |
| C=C[C@H]1C[C@@H]1/C=C/CN | 4.2 |
| C=CC/C=C/[C@H]1C[C@H]1N | 4.0 |
| C=C/C=C/[C@H]1C[C@H]1CN | 0.0 |
| N/C=C\[C@H]1C[C@@H]1C1CC1 | 5.9 |

C11H10N2 (±0.2 kcal/mol):

| isomer | ΔH relative to the lowest isomer listed (kcal/mol) |
| --- | --- |
| C(=C/c1cc[nH]n1)/c1ccccc1 | 3.2 |
| C(=C\c1cc[nH]n1)/c1ccccc1 | 0.0 |

C10H11NO4 (±0.7 kcal/mol):

| isomer | ΔH relative to the lowest isomer listed (kcal/mol) |
| --- | --- |
| COC(=O)CNc1cccc(C(=O)O)c1 | 8.6 |
| CC(=O)O[C@H](O)NC(=O)c1ccccc1 | 1.5 |
| NC(=O)c1cccc(C(=O)OCCO)c1 | 8.0 |
| COc1ccc(C[C@H](C=O)[N+](=O)[O-])cc1 | 104.5 |
| O=C(O)CC[C@H](C(=O)O)c1ccncc1 | 0.0 |

C10H12N6O2S (±0.3 kcal/mol):

| isomer | ΔH relative to the lowest isomer listed (kcal/mol) |
| --- | --- |
| OCc1nc(Cc2cncnc2SC/C=N/O)n[nH]1 | 0.3 |
| OCc1nc(Cc2cncnc2SC/C=N\O)n[nH]1 | 0.0 |

C8H16O (±0.19 kcal/mol):

| isomer | ΔH relative to the lowest isomer listed (kcal/mol) |
| --- | --- |
| CC[C@H]1CCC[C@H](C)O1 | 2.8 |
| CC[C@H]1CCC[C@@H](C)O1 | 0.0 |